# Binding of pairs of molecules (calculated, isolated molecules, best geometry found, against the relaxed molecules far apart, ±0.4 kJ/mol)

pair: energy gained on contact (kJ/mol)
[C-]#[N+]CCN with chloromethane (CCl): 18